# Calculated deprotonation enthalpies (gas phase, 298.15 K, ±0.5 kcal/mol)

## CCCNC(=O)CCCl

ion formed: atom; deprotonation enthalpy (kcal/mol)
CCC[N-]C(=O)CCCl: N; 352.8

## CCCNC(=O)CN(C)C

CCC[N-]C(=O)CN(C)C: N; 360.6
CCCNC(=O)[CH-]N(C)C: C; 375.6

## CCCNC(=O)CNC(C)=O

CCCNC(=O)C[N-]C(C)=O: N; 347.0
CCC[N-]C(=O)CNC(C)=O: N; 349.0
[CH2-]C(=O)NCC(=O)NCCC: C; 363.0
CCCNC(=O)[CH-]NC(C)=O: C; 365.1

## CCCNC(=O)COC(C)=O

CCC[N-]C(=O)COC(C)=O: N; 353.8
[CH2-]C(=O)OCC(=O)NCCC: C; 357.9
CCCNC(=O)[CH-]OC(C)=O: C; 370.6

## CCCNC(=O)CS

CCCNC(=O)C[S-]: S; 339.9
CCC[N-]C(=O)CS: N; 351.6
CCCNC(=O)[CH-]S: C; 363.0

## CCCNC(=O)CS(C)(=O)=O

CCCNC(=O)[CH-]S(C)(=O)=O: C; 344.7
CCC[N-]C(=O)CS(C)(=O)=O: N; 346.3
[CH2-]S(=O)(=O)CC(=O)NCCC: C; 356.4